Reaction thermochemistry, computed (gas phase, 298.15 K, from a machine-learned potential, ±3 kJ/mol):

| reaction | type | ΔH (kJ/mol) | ΔG (kJ/mol) |
| --- | --- | --- | --- |
| C#CC(C)(C)CC(C)C + chlorine, ClCl -> C#CC(C)(CCl)CC(C)C + hydrogen chloride, Cl | chlorination of a saturated carbon | -120 | -117 |
| C#CC(C)(C)CCN + chlorine, ClCl -> C#CC(C)(C)C(Cl)CN + hydrogen chloride, Cl | chlorination of a saturated carbon | -132 | -127 |
| C#CC(C)(C)CCc1ccccc1 + chlorine, ClCl -> C#CC(C)(C)C(Cl)Cc1ccccc1 + hydrogen chloride, Cl | chlorination of a saturated carbon | -127 | -123 |
| C#CC(C)(C)CF + chlorine, ClCl -> C#CC(C)(CF)CCl + hydrogen chloride, Cl | chlorination of a saturated carbon | -114 | -111 |
| C#CC(C)(C)CN(C)C + methane, C -> C#CC(C)CN(C)C + ethane, CC | exchange of groups with methane | 14 | 8 |
| C#CC(C)(C)CNC(C)=O + methane, C -> tert-butylacetylene, C#CC(C)(C)C + N-methylacetamide, CNC(C)=O | exchange of groups with methane | 25 | 16 |
| C#CC(C)(C)CO + chlorine, ClCl -> C#CC(C)(CO)CCl + hydrogen chloride, Cl | chlorination of a saturated carbon | -117 | -115 |
| C#CC(C)(C)COC + methane, C -> propyne, C#CC + COCC(C)C | exchange of groups with methane | 15 | 9 |